# Calculated bond lengths and angles (isolated molecules, atoms numbered as in the SMILES, hydrogens last)

## COCNC(=O)[C@@H](C[N+](=O)[O-])N(C)C

bond	length (Å)
C1-O2	1.418
O2-C3	1.400
C3-N4	1.441
N4-C5	1.352
C5=O6	1.219
C5-C7	1.530
C7-C8	1.525
C8-N9	1.498
N9=O10	1.222
N9-O11	1.217
C7-N12	1.454
N12-C13	1.453
N12-C14	1.456

angle	value (degrees)
C1-O2-C3	112.6
O2-C3-N4	113.3
C3-N4-C5	123.0
N4-C5-O6	124.8
N4-C5-C7	114.4
O6-C5-C7	120.8
C5-C7-C8	109.1
C5-C7-N12	111.7
C8-C7-N12	115.1
C7-C8-N9	112.1
C8-N9-O10	117.9
C8-N9-O11	116.7
O10-N9-O11	125.4
C7-N12-C13	112.8

## CC(C)(CN)c1n[nH]c(CNc2nnns2)c1Cl

bond	length (Å)
C1-C2	1.533
C2-C3	1.530
C2-C4	1.534
C4-N5	1.459
C2-C6	1.508
C6:N7	1.333
N7:N8	1.341
N8:C9	1.348
C9-C10	1.489
C10-N11	1.461
N11-C12	1.349
C12:N13	1.322
N13:N14	1.353
N14:N15	1.267
N15:S16	1.707
C9:C17	1.379
C17-Cl18	1.718
C17:C6	1.416
S16:C12	1.711

angle	value (degrees)
C1-C2-C3	109.9
C1-C2-C4	107.7
C1-C2-C6	108.7
C3-C2-C4	109.8
C3-C2-C6	110.4
C4-C2-C6	110.3
C2-C4-N5	112.9
C2-C6-N7	121.6
C2-C6-C17	129.5
N7-C6-C17	108.9
C6-N7-N8	106.2
N7-N8-C9	113.1
N8-C9-C10	124.1
N8-C9-C17	105.2

## C[Si](C)(CO)C1CSCSC1

bond	length (Å)
C1-Si2	1.865
Si2-C3	1.868
Si2-C4	1.888
C4-O5	1.435
Si2-C6	1.892
C6-C7	1.529
C7-S8	1.811
S8-C9	1.801
C9-S10	1.800
S10-C11	1.812
C11-C6	1.529

angle	value (degrees)
C1-Si2-C3	110.8
C1-Si2-C4	109.2
C1-Si2-C6	110.4
C3-Si2-C4	107.6
C3-Si2-C6	109.4
C4-Si2-C6	109.4
Si2-C4-O5	108.4
Si2-C6-C7	110.0
Si2-C6-C11	111.9
C7-C6-C11	111.7
C6-C7-S8	114.8
C7-S8-C9	97.8
S8-C9-S10	114.7
C9-S10-C11	98.3

## N#C[C@@H]1C[C@@H](Br)OC1=O

bond	length (Å)
N1#C2	1.155
C2-C3	1.455
C3-C4	1.527
C4-C5	1.520
C5-Br6	1.957
C5-O7	1.404
O7-C8	1.370
C8=O9	1.185
C8-C3	1.532

angle	value (degrees)
N1-C2-C3	177.9
C2-C3-C4	114.9
C2-C3-C8	112.4
C4-C3-C8	102.5
C3-C4-C5	100.8
C4-C5-Br6	110.6
C4-C5-O7	106.2
Br6-C5-O7	109.7
C5-O7-C8	110.7
O7-C8-O9	123.0
O7-C8-C3	108.1
O9-C8-C3	129.0

## N#C[C@@H]1C[C@H](Br)OC1=O

bond	length (Å)
N1#C2	1.156
C2-C3	1.462
C3-C4	1.529
C4-C5	1.523
C5-Br6	1.950
C5-O7	1.407
O7-C8	1.366
C8=O9	1.186
C8-C3	1.536

angle	value (degrees)
N1-C2-C3	178.3
C2-C3-C4	114.2
C2-C3-C8	110.9
C4-C3-C8	102.9
C3-C4-C5	102.5
C4-C5-Br6	111.5
C4-C5-O7	106.2
Br6-C5-O7	109.8
C5-O7-C8	111.1
O7-C8-O9	123.1
O7-C8-C3	108.9
O9-C8-C3	128.0

## CCc1[nH]ccc1Sc1ncsn1

bond	length (Å)
C1-C2	1.529
C2-C3	1.489
C3:N4	1.365
N4:C5	1.375
C5:C6	1.367
C6:C7	1.426
C7-S8	1.743
S8-C9	1.752
C9:N10	1.374
N10:C11	1.305
C11:S12	1.705
S12:N13	1.650
C7:C3	1.381
N13:C9	1.314

angle	value (degrees)
C1-C2-C3	112.5
C2-C3-N4	122.5
C2-C3-C7	130.9
N4-C3-C7	106.5
C3-N4-C5	110.7
N4-C5-C6	107.7
C5-C6-C7	106.8
C6-C7-S8	126.4
C6-C7-C3	108.2
S8-C7-C3	125.4
C7-S8-C9	101.9
S8-C9-N10	115.9
S8-C9-N13	124.3
N10-C9-N13	119.8